**Isomers (computed, gas phase, 298.15 K)**

C8H14O (±0.19 kcal/mol):

{"isomer": "COC[C@H]1C[C@@H]1C1CC1", "delta_h_relative_to_the_lowest_isomer_listed_kcal_per_mol": 0.0}
{"isomer": "COC[C@H]1C[C@H]1C1CC1", "delta_h_relative_to_the_lowest_isomer_listed_kcal_per_mol": 1.0}

C19H22N2 (±0.3 kcal/mol):

{"isomer": "C(=N\\[C@H]1CCNC1)/c1cccc(CCc2ccccc2)c1", "delta_h_relative_to_the_lowest_isomer_listed_kcal_per_mol": 0.0}
{"isomer": "C(=N/[C@H]1CCNC1)/c1cccc(CCc2ccccc2)c1", "delta_h_relative_to_the_lowest_isomer_listed_kcal_per_mol": 5.1}

C11H14O2 (±0.2 kcal/mol):

{"isomer": "COC[C@H]1O[C@@H]1Cc1ccccc1", "delta_h_relative_to_the_lowest_isomer_listed_kcal_per_mol": 0.0}
{"isomer": "COC[C@H]1O[C@H]1Cc1ccccc1", "delta_h_relative_to_the_lowest_isomer_listed_kcal_per_mol": 0.9}

C7H7BrS (±0.4 kcal/mol):

{"isomer": "Sc1cccc(CBr)c1", "delta_h_relative_to_the_lowest_isomer_listed_kcal_per_mol": 0.0}
{"isomer": "CSc1ccc(Br)cc1", "delta_h_relative_to_the_lowest_isomer_listed_kcal_per_mol": 4.2}
{"isomer": "BrC/C=C/c1cccs1", "delta_h_relative_to_the_lowest_isomer_listed_kcal_per_mol": 14.9}
{"isomer": "Br[C@H]1C[C@@H]1c1cccs1", "delta_h_relative_to_the_lowest_isomer_listed_kcal_per_mol": 26.6}
{"isomer": "Brc1ccc(C2CC2)s1", "delta_h_relative_to_the_lowest_isomer_listed_kcal_per_mol": 29.2}

C10H22FN3SSi (±0.3 kcal/mol):

{"isomer": "CN(C)[C@]1(F)CN([Si](C)(C)C)[C@@H]2SCN[C@@H]21", "delta_h_relative_to_the_lowest_isomer_listed_kcal_per_mol": 0.0}
{"isomer": "CN(C)[C@]1(F)CN([Si](C)(C)C)[C@H]2SCN[C@H]21", "delta_h_relative_to_the_lowest_isomer_listed_kcal_per_mol": 2.2}
{"isomer": "CN(C)[C@]1(F)CN([Si](C)(C)C)[C@@H]2SCN[C@H]21", "delta_h_relative_to_the_lowest_isomer_listed_kcal_per_mol": 12.6}
{"isomer": "CN(C)[C@]1(F)CN([Si](C)(C)C)[C@H]2SCN[C@@H]21", "delta_h_relative_to_the_lowest_isomer_listed_kcal_per_mol": 16.0}

C5H10OS (±0.17 kcal/mol):

{"isomer": "CC/C=C/[S@](C)=O", "delta_h_relative_to_the_lowest_isomer_listed_kcal_per_mol": 0.0}
{"isomer": "CC/C=C\\[S@](C)=O", "delta_h_relative_to_the_lowest_isomer_listed_kcal_per_mol": 2.7}

C14H20N6 (±0.9 kcal/mol):

{"isomer": "CC(C)(C)c1nc(CN2CNc3cnccc3C2)n[nH]1", "delta_h_relative_to_the_lowest_isomer_listed_kcal_per_mol": 0.0}
{"isomer": "CN(c1[nH]nc2nccnc12)[C@H]1CC[C@H]2CCC[C@H]2N1", "delta_h_relative_to_the_lowest_isomer_listed_kcal_per_mol": 18.6}
{"isomer": "N#C[C@H]1CC[C@H](/N=N/[C@@H]2CCCc3[nH]ccc3N2)CN1", "delta_h_relative_to_the_lowest_isomer_listed_kcal_per_mol": 39.0}
{"isomer": "CN(c1nnnc2ncncc12)C1CCCCCCC1", "delta_h_relative_to_the_lowest_isomer_listed_kcal_per_mol": 49.6}
{"isomer": "C#C[C@]1(/N=C/c2nnn[nH]2)CNCC[C@@H]2C[C@@]21C(C)C", "delta_h_relative_to_the_lowest_isomer_listed_kcal_per_mol": 102.2}

C9H13F2N3 (±0.2 kcal/mol):

{"isomer": "N[C@H](C(F)F)[C@H]1CCCc2nc[nH]c21", "delta_h_relative_to_the_lowest_isomer_listed_kcal_per_mol": 0.0}
{"isomer": "N[C@H](C(F)F)[C@@H]1CCCc2nc[nH]c21", "delta_h_relative_to_the_lowest_isomer_listed_kcal_per_mol": 1.7}